Computed geometry (gas phase, Å, at the energy minimum):

30
C13H13NO2S
H 3.335 -1.057 0.416
H 0.725 0.580 3.619
O 1.754 2.753 1.078
C 1.676 0.080 -0.404
C 0.803 -1.097 -0.835
H 3.739 0.237 2.406
H 1.175 1.034 -0.335
C 2.959 0.513 1.712
H 2.693 -1.099 -1.987
C -1.541 -1.895 -0.640
C -2.910 -1.736 -0.795
C -2.532 0.462 -1.725
S 2.053 1.934 2.218
H 0.026 0.752 1.974
H -3.592 -2.519 -0.497
H -0.066 2.109 3.136
N -5.966 -0.243 -1.641
C -4.824 -0.381 -1.506
H -1.157 -2.814 -0.217
C 0.525 1.260 2.796
C 2.713 -0.185 0.597
H -2.923 1.377 -2.144
C -1.167 0.290 -1.566
H -0.502 1.090 -1.864
C -3.411 -0.554 -1.340
C 1.811 -0.512 -1.777
O 2.751 2.486 3.340
H 1.065 -2.050 -0.395
H 1.440 0.074 -2.604
C -0.651 -0.890 -1.022

Structure: CS(=O)(=O)/C=C\[C@H]1C[C@@H]1c1ccc(C#N)cc1

19
C7H9NOS
C 0.270 2.325 -1.553
C -0.276 -0.362 -0.073
H 0.356 1.472 0.968
C 1.897 0.519 -1.223
H 0.583 -0.082 1.934
C 0.462 0.398 0.973
H -2.987 -0.843 0.527
C 1.497 1.646 -1.832
S -0.902 -1.987 0.346
H 1.745 -1.153 0.139
H -2.879 -2.268 1.597
O 0.022 -2.529 1.373
H 2.116 2.098 -2.593
C -2.353 -1.395 1.220
H -2.024 -0.762 2.041
C 1.226 -0.254 -0.162
N -0.724 2.883 -1.342
H -0.880 0.171 -0.794
H 2.850 0.122 -1.547

Structure: C[S@](=O)[C@H]1C[C@@H]1/C=C\C#N

19
C7H9NOS
H 0.295 1.101 -0.760
H 2.543 0.036 -1.129
H -1.186 -0.631 1.340
H -2.792 -1.085 -2.241
C 3.600 -1.117 0.340
C -1.100 0.237 0.699
O -2.092 1.584 -1.315
H -2.186 -1.928 -0.790
C 1.431 -0.099 0.667
H -0.183 1.485 2.273
C -0.512 1.492 1.244
S -2.448 0.422 -0.465
H -1.062 -0.966 -1.809
H 1.422 -0.494 1.677
C 0.268 0.679 0.237
H -0.914 2.423 0.873
C -2.076 -1.049 -1.423
N 4.503 -1.748 0.699
C 2.490 -0.343 -0.118

Structure: C[S@](=O)[C@@H]1C[C@H]1/C=C/C#N

21
C7H9F3OS
H -0.871 0.165 1.471
H 0.230 1.634 1.506
C 3.030 -0.002 2.054
C -3.040 -1.136 -1.900
H 2.298 0.434 2.730
C 0.027 0.747 -0.492
F -4.200 -0.485 -2.061
H -0.597 -0.153 -2.384
H 2.990 -1.090 2.077
S 2.679 0.568 0.389
F -3.345 -2.343 -1.398
C -0.924 0.034 -1.368
H 0.451 1.657 -0.899
O 2.555 2.044 0.464
H -2.523 -0.220 0.001
H 4.031 0.341 2.303
F -2.524 -1.333 -3.115
H 0.932 -1.139 0.286
C 1.004 -0.060 0.324
C -0.077 0.727 1.003
C -2.126 -0.393 -0.990

Structure: C[S@](=O)[C@H]1C[C@@H]1/C=C/C(F)(F)F

22
C8H11NOS
S 2.341 -1.203 -1.001
H -1.430 1.047 -0.064
H 1.849 -1.434 -3.324
H -1.378 -1.474 -0.766
C 0.655 -0.615 -0.896
C -0.745 0.773 0.733
H -0.045 -2.523 -0.052
H 0.392 0.099 -1.666
C -0.724 1.489 1.857
O 2.494 -2.208 0.080
C -1.591 2.688 2.133
C -0.383 -1.541 -0.351
H -0.045 1.220 2.657
H -2.197 2.522 3.025
C 2.125 -2.123 -2.527
C 0.117 -0.394 0.493
C -2.488 3.014 1.026
H 3.075 -2.598 -2.755
H 1.351 -2.872 -2.369
H -0.973 3.564 2.337
H 0.786 -0.683 1.294
N -3.186 3.250 0.136

Structure: C[S@](=O)[C@H]1C[C@@H]1/C=C/CC#N

22
C8H11NOS
H -0.008 -0.665 1.901
H 0.898 1.739 1.340
O -0.319 -2.505 -1.148
C 0.032 -3.566 1.238
H -0.415 -4.516 0.959
C 0.429 1.571 0.376
H 2.334 -0.336 0.984
S -0.765 -2.296 0.252
H 1.913 -1.448 -0.419
H -0.228 3.177 -2.311
C -0.795 2.600 -1.578
C 1.581 -0.732 0.320
C -2.135 3.190 -1.495
H -0.146 -3.363 2.293
C -0.107 2.627 -0.241
C 0.461 0.183 -0.112
H 1.096 -3.562 1.010
H -0.056 3.594 0.242
C 0.208 -0.928 0.874
H -0.891 1.589 -1.966
H 0.095 -0.021 -1.108
N -3.184 3.668 -1.411

Structure: C[S@](=O)[C@H]1C[C@@H]1/C=C\CC#N